**Geometry, computed (gas phase, Å, at the energy minimum)**

27
C9H11N3O4
C 1.3796 -1.9513 -0.0925
H -2.5536 -0.7483 -0.3315
N -0.2289 3.0017 0.2205
H 1.4127 0.6339 -1.0764
C -0.0627 2.1499 -0.8032
H -1.9375 0.5107 0.7736
C -0.4930 -0.2927 -0.7849
O -0.3796 2.3975 -1.9587
H -2.2087 -2.9803 0.7064
H 2.9151 0.3964 0.6773
C -1.6799 -0.3794 0.2054
H 2.4248 2.1059 0.8478
C 2.2342 1.0829 1.1787
O -1.6968 -2.5999 1.4279
H -0.0260 2.6993 1.1553
C 0.5376 0.7908 -0.4378
O 0.8795 0.7119 0.9244
C -0.0417 -1.7248 -0.3048
H -0.7507 0.6492 -2.4429
H -0.3671 -1.1500 1.7815
H -0.6661 3.8881 0.0461
H 2.3770 1.0146 2.2525
C -0.6305 -2.7565 -1.1512
N 2.5168 -2.0679 0.0845
O -0.7856 -0.2751 -2.1405
N -1.1952 -3.5904 -1.7191
C -0.9736 -1.5162 0.9617

Structure: CO[C@H](C(N)=O)[C@]1(O)C[C@@H](O)C1(C#N)C#N